## Conformers (computed, gas phase, atoms numbered as in the SMILES, hydrogens last, ±0.1 kcal/mol)

### C#CCC(=O)Nc1cccc(OC)c1

| conformer | shape | relative energy (kcal/mol) |
| --- | --- | --- |
| 1 | C2-C3-C4-O5 -179°; C3-C4-N6-C7 -180°; C4-N6-C7-C8 179°; C10-C11-O12-C13 179° | 0.00 |
| 2 | C2-C3-C4-O5 -177°; C3-C4-N6-C7 179°; C4-N6-C7-C8 0°; C10-C11-O12-C13 0° | 0.89 |
| 3 | C2-C3-C4-O5 178°; C3-C4-N6-C7 -179°; C4-N6-C7-C8 -178°; C10-C11-O12-C13 0° | 0.93 |
| 4 | C2-C3-C4-O5 -178°; C3-C4-N6-C7 180°; C4-N6-C7-C8 -1°; C10-C11-O12-C13 179° | 1.18 |

### C#Cc1cccc(NC(=O)CC(C)(C)C)c1

| conformer | shape | relative energy (kcal/mol) |
| --- | --- | --- |
| 1 | C6-C7-N8-C9 -8°; C7-N8-C9-O10 4°; N8-C9-C11-C12 98°; C9-C11-C12-C13 -60° | 0.00 |
| 2 | C6-C7-N8-C9 -178°; C7-N8-C9-O10 -3°; N8-C9-C11-C12 -102°; C9-C11-C12-C13 -65° | 0.32 |
| 3 | C6-C7-N8-C9 173°; C7-N8-C9-O10 3°; N8-C9-C11-C12 102°; C9-C11-C12-C13 -176° | 0.33 |
| 4 | C6-C7-N8-C9 -4°; C7-N8-C9-O10 4°; N8-C9-C11-C12 -148°; C9-C11-C12-C13 -70° | 0.82 |
| 5 | C6-C7-N8-C9 1°; C7-N8-C9-O10 0°; N8-C9-C11-C12 179°; C9-C11-C12-C13 -180° | 0.95 |

### C#Cc1cccc(NC(=O)CC(C)=O)c1

| conformer | shape | relative energy (kcal/mol) |
| --- | --- | --- |
| 1 | C6-C7-N8-C9 -3°; C7-N8-C9-O10 2°; N8-C9-C11-C12 30°; C9-C11-C12-C13 146°; hydrogen bond N8-H···O14 1.90 Å | 0.00 |
| 2 | C6-C7-N8-C9 176°; C7-N8-C9-O10 1°; N8-C9-C11-C12 31°; C9-C11-C12-C13 147°; hydrogen bond N8-H···O14 1.90 Å | 0.19 |
| 3 | C6-C7-N8-C9 -1°; C7-N8-C9-O10 0°; N8-C9-C11-C12 1°; C9-C11-C12-C13 -180°; hydrogen bond N8-H···O14 1.85 Å | 0.20 |
| 4 | C6-C7-N8-C9 -180°; C7-N8-C9-O10 0°; N8-C9-C11-C12 0°; C9-C11-C12-C13 179°; hydrogen bond N8-H···O14 1.86 Å | 0.41 |